Computed torsional profiles of O=CC1=CC1 (gas phase, the rest relaxed at each angle, atoms numbered as in the SMILES, hydrogens last, ±0.4 kJ/mol)

O1-C2-C3-C4 angle (degrees)  energy (kJ/mol)
0                            5
15                           6
30                           6
45                           8
60                           9
75                           12
90                           14
105                          12
120                          7
135                          4
150                          2
165                          0
180                          0
195                          0
210                          2
225                          4
240                          7
255                          12
270                          14
285                          12
300                          9
315                          8
330                          6
345                          6